# Reaction energies (computed, isolated molecules, 298.15 K, ±0.7 kcal/mol)

{"reaction": "Clc1cc(Br)c2conc2c1Cl + nitric acid (O[N+](=O)[O-]) = O=[N+]([O-])c1onc2c(Cl)c(Cl)cc(Br)c12 + water (O)", "type": "nitration of the aromatic ring with nitric acid", "reaction_enthalpy_kcal_per_mol": -14.9}
{"reaction": "Clc1cc(Br)c2conc2c1Cl + hydrogen chloride (Cl) = Clc1cc(Cl)c2conc2c1Cl + hydrogen bromide (Br)", "type": "exchange of bromine for chlorine", "reaction_enthalpy_kcal_per_mol": 1.3}
{"reaction": "Clc1cc(Br)c2conc2c1Cl + nitric acid (O[N+](=O)[O-]) = O=[N+]([O-])c1c(Cl)c(Cl)c2nocc2c1Br + water (O)", "type": "nitration of the aromatic ring with nitric acid", "reaction_enthalpy_kcal_per_mol": -18.5}
{"reaction": "Clc1cc(Br)c2conc2c1Cl + chlorine (ClCl) = Clc1cc(Br)c2c(Cl)onc2c1Cl + hydrogen chloride (Cl)", "type": "chlorination of the aromatic ring", "reaction_enthalpy_kcal_per_mol": -24.7}
{"reaction": "CN(C)c1ccncc1CO + nitric acid (O[N+](=O)[O-]) = CN(C)c1cc([N+](=O)[O-])ncc1CO + water (O)", "type": "nitration of the aromatic ring with nitric acid", "reaction_enthalpy_kcal_per_mol": -29.2}
{"reaction": "CN(C)c1ccncc1CO + methane (C) = methanol (CO) + Cc1cnccc1N(C)C", "type": "exchange of groups with methane", "reaction_enthalpy_kcal_per_mol": 5.4}
{"reaction": "CN(C)c1ccncc1CO + nitric acid (O[N+](=O)[O-]) = CN(C)c1ccnc([N+](=O)[O-])c1CO + water (O)", "type": "nitration of the aromatic ring with nitric acid", "reaction_enthalpy_kcal_per_mol": -30.0}
{"reaction": "CN(C)c1ccncc1CO + chlorine (ClCl) = CN(CCl)c1ccncc1CO + hydrogen chloride (Cl)", "type": "chlorination of a saturated carbon", "reaction_enthalpy_kcal_per_mol": -32.8}
{"reaction": "[N-]=[N+]=NCC(F)(F)F + acetylene (C#C) = FC(F)(F)Cn1ccnn1", "type": "addition of acetylene to the azide", "reaction_enthalpy_kcal_per_mol": -65.0}
{"reaction": "[N-]=[N+]=NCC(F)(F)F + methane (C) = CC(F)(F)F + methyl azide (CN=[N+]=[N-])", "type": "exchange of groups with methane", "reaction_enthalpy_kcal_per_mol": -1.2}
{"reaction": "[N-]=[N+]=NCC(F)(F)F + methane (C) = CCN=[N+]=[N-] + fluoroform (FC(F)F)", "type": "exchange of groups with methane", "reaction_enthalpy_kcal_per_mol": 4.9}
{"reaction": "[N-]=[N+]=NCC(F)(F)F + chlorine (ClCl) = [N-]=[N+]=NC(Cl)C(F)(F)F + hydrogen chloride (Cl)", "type": "chlorination of a saturated carbon", "reaction_enthalpy_kcal_per_mol": -25.5}
{"reaction": "CSCNc1cccc(C(=O)O)c1 + methane (C) = CSCNc1cccc(C)c1 + formic acid (O=CO)", "type": "exchange of groups with methane", "reaction_enthalpy_kcal_per_mol": 10.4}
{"reaction": "CSCNc1cccc(C(=O)O)c1 + nitric acid (O[N+](=O)[O-]) = CSCNc1cc(C(=O)O)ccc1[N+](=O)[O-] + water (O)", "type": "nitration of the aromatic ring with nitric acid", "reaction_enthalpy_kcal_per_mol": -31.1}
{"reaction": "CSCNc1cccc(C(=O)O)c1 = CSCNc1ccccc1 + carbon dioxide (O=C=O)", "type": "loss of carbon dioxide", "reaction_enthalpy_kcal_per_mol": -3.4}
{"reaction": "CSCNc1cccc(C(=O)O)c1 + hydrogen peroxide (OO) = CS(=O)CNc1cccc(C(=O)O)c1 + water (O)", "type": "oxidation of the sulfur atom with hydrogen peroxide", "reaction_enthalpy_kcal_per_mol": -52.2}